Calculated conformers (isolated molecules, atoms numbered as in the SMILES, hydrogens last, ±0.1 kcal/mol)

C[C@H](c1ncc(Cl)s1)[C@H]1C[C@H](O[C@@H](O)c2ccccc2)N[C@H]1S

{"conformer": "1", "shape": "C1-C2-C3-N4 134°; C1-C2-C9-C10 179°; C10-C11-O12-C13 -172°; C11-O12-C13-O14 84°; O12-C13-O14-H34 -52°; hydrogen bond O14-H···N21 2.06 Å", "energy_above_the_lowest_kcal_per_mol": 0.00}
{"conformer": "2", "shape": "C1-C2-C3-N4 -55°; C1-C2-C9-C10 73°; C10-C11-O12-C13 165°; C11-O12-C13-O14 72°; O12-C13-O14-H34 74°; hydrogen bond N21-H···O14 2.27 Å", "energy_above_the_lowest_kcal_per_mol": 0.20}
{"conformer": "3", "shape": "C1-C2-C3-N4 -58°; C1-C2-C9-C10 173°; C10-C11-O12-C13 158°; C11-O12-C13-O14 -66°; O12-C13-O14-H34 -57°", "energy_above_the_lowest_kcal_per_mol": 1.13}
{"conformer": "4", "shape": "C1-C2-C3-N4 -55°; C1-C2-C9-C10 180°; C10-C11-O12-C13 -175°; C11-O12-C13-O14 178°; O12-C13-O14-H34 -50°", "energy_above_the_lowest_kcal_per_mol": 1.33}
{"conformer": "5", "shape": "C1-C2-C3-N4 -48°; C1-C2-C9-C10 180°; C10-C11-O12-C13 89°; C11-O12-C13-O14 166°; O12-C13-O14-H34 -43°", "energy_above_the_lowest_kcal_per_mol": 1.80}

C[C@H](c1ncc(Cl)s1)[C@H]1C[C@@H](O[C@@H](O)c2ccccc2)N[C@@H]1S

{"conformer": "1", "shape": "C1-C2-C3-N4 -69°; C1-C2-C9-C10 -179°; C10-C11-O12-C13 174°; C11-O12-C13-O14 61°; O12-C13-O14-H34 74°", "energy_above_the_lowest_kcal_per_mol": 0.00}
{"conformer": "2", "shape": "C1-C2-C3-N4 -63°; C1-C2-C9-C10 54°; C10-C11-O12-C13 -69°; C11-O12-C13-O14 121°; O12-C13-O14-H34 -46°; hydrogen bond O14-H···N4 1.97 Å", "energy_above_the_lowest_kcal_per_mol": 0.88}
{"conformer": "3", "shape": "C1-C2-C3-N4 -44°; C1-C2-C9-C10 66°; C10-C11-O12-C13 74°; C11-O12-C13-O14 90°; O12-C13-O14-H34 -55°; hydrogen bond O14-H···N21 2.17 Å", "energy_above_the_lowest_kcal_per_mol": 2.31}
{"conformer": "4", "shape": "C1-C2-C3-N4 -56°; C1-C2-C9-C10 172°; C10-C11-O12-C13 -153°; C11-O12-C13-O14 -54°; O12-C13-O14-H34 93°", "energy_above_the_lowest_kcal_per_mol": 2.98}
{"conformer": "5", "shape": "C1-C2-C3-N4 -59°; C1-C2-C9-C10 176°; C10-C11-O12-C13 -165°; C11-O12-C13-O14 167°; O12-C13-O14-H34 -48°", "energy_above_the_lowest_kcal_per_mol": 3.46}

C[C@H](c1ncc(Cl)s1)[C@@H]1C[C@H](O[C@@H](O)c2ccccc2)N[C@@H]1S

{"conformer": "1", "shape": "C1-C2-C3-N4 -88°; C1-C2-C9-C10 -63°; C10-C11-O12-C13 154°; C11-O12-C13-O14 -67°; O12-C13-O14-H34 -58°", "energy_above_the_lowest_kcal_per_mol": 0.00}
{"conformer": "2", "shape": "C1-C2-C3-N4 -81°; C1-C2-C9-C10 -62°; C10-C11-O12-C13 156°; C11-O12-C13-O14 62°; O12-C13-O14-H34 -97°", "energy_above_the_lowest_kcal_per_mol": 2.02}
{"conformer": "3", "shape": "C1-C2-C3-N4 -69°; C1-C2-C9-C10 -61°; C10-C11-O12-C13 156°; C11-O12-C13-O14 57°; O12-C13-O14-H34 -97°", "energy_above_the_lowest_kcal_per_mol": 2.18}
{"conformer": "4", "shape": "C1-C2-C3-N4 94°; C1-C2-C9-C10 -59°; C10-C11-O12-C13 -178°; C11-O12-C13-O14 83°; O12-C13-O14-H34 -52°; hydrogen bond O14-H···N21 2.06 Å", "energy_above_the_lowest_kcal_per_mol": 2.97}
{"conformer": "5", "shape": "C1-C2-C3-N4 -88°; C1-C2-C9-C10 -63°; C10-C11-O12-C13 154°; C11-O12-C13-O14 -69°; O12-C13-O14-H34 -56°", "energy_above_the_lowest_kcal_per_mol": 4.15}